Relaxed molecules: computed positions (Å); atoms in the order of the SMILES, hydrogens last

**O=C(O)[SiH2]CBr**

11
O=C(O)[SiH2]CBr
O -1.729 -1.111 -0.232
C -0.806 -1.067 0.546
O -0.726 -1.888 1.615
Si 0.652 0.160 0.365
C 0.256 1.175 -1.146
Br 1.706 2.456 -1.394
H -1.511 -2.456 1.592
H 1.895 -0.604 0.180
H 0.723 1.002 1.568
H 0.199 0.581 -2.052
H -0.659 1.750 -1.041

**N#Cc1cccnc1-c1ccc(C(F)(F)F)cc1**

25
N#Cc1cccnc1-c1ccc(C(F)(F)F)cc1
N -3.476 1.010 -0.099
C -2.580 0.893 -0.822
C -1.510 0.764 -1.768
C -1.774 1.069 -3.104
C -0.773 0.895 -4.040
C 0.451 0.402 -3.603
N 0.720 0.112 -2.332
C -0.231 0.302 -1.409
C 0.151 -0.030 -0.017
C -0.277 0.731 1.070
C 0.119 0.398 2.359
C 0.937 -0.703 2.565
C 1.398 -1.059 3.948
F 1.419 -2.384 4.137
F 2.644 -0.618 4.178
F 0.617 -0.533 4.893
C 1.377 -1.467 1.487
C 0.991 -1.126 0.202
H -2.756 1.422 -3.385
H -0.935 1.121 -5.084
H 1.257 0.232 -4.305
H -0.905 1.597 0.921
H -0.212 0.993 3.198
H 2.013 -2.324 1.655
H 1.335 -1.701 -0.645

**C=C[C@H](S/C=C/P(C)C)C(C)C**

31
C=C[C@H](S/C=C/P(C)C)C(C)C
C 0.845 -1.090 2.585
C 1.240 -1.335 1.336
C 1.634 -0.267 0.369
S 0.502 -0.271 -1.070
C -0.974 0.249 -0.299
C -2.055 0.679 -0.964
P -3.553 1.152 -0.070
C -4.785 0.119 -0.965
C -3.898 2.757 -0.902
C 3.074 -0.386 -0.157
C 4.063 -0.151 0.979
C 3.356 -1.715 -0.850
H 0.800 -0.080 2.972
H 0.558 -1.891 3.251
H 1.262 -2.353 0.965
H 1.528 0.709 0.847
H -0.987 0.174 0.784
H -2.032 0.745 -2.050
H -4.645 -0.926 -0.698
H -5.790 0.416 -0.665
H -4.694 0.227 -2.048
H -4.878 3.120 -0.594
H -3.880 2.661 -1.988
H -3.152 3.489 -0.598
H 3.196 0.414 -0.892
H 5.084 -0.165 0.599
H 3.892 0.813 1.459
H 3.971 -0.927 1.739
H 2.649 -1.916 -1.655
H 3.310 -2.544 -0.143
H 4.359 -1.704 -1.276

**NC(=O)c1ccnc(O)n1**

15
NC(=O)c1ccnc(O)n1
N 2.509 -0.777 0.544
C 1.803 0.355 0.720
O 2.230 1.374 1.231
C 0.383 0.273 0.219
C -0.451 1.372 0.341
C -1.742 1.211 -0.138
N -2.165 0.072 -0.687
C -1.268 -0.908 -0.749
O -1.664 -2.063 -1.296
N -0.011 -0.879 -0.327
H 2.065 -1.573 0.124
H 3.457 -0.814 0.866
H -0.095 2.285 0.789
H -2.468 2.011 -0.084
H -2.583 -1.940 -1.553

**COc1ccc(/C=C/N(C)CB(O)O)cc1**

32
COc1ccc(/C=C/N(C)CB(O)O)cc1
C 0.022 5.535 1.832
O 0.870 4.776 0.996
C 0.640 3.436 0.945
C 1.508 2.699 0.135
C 1.364 1.330 0.022
C 0.341 0.644 0.696
C 0.131 -0.800 0.577
C 0.641 -1.562 -0.414
N 0.566 -2.936 -0.527
C -0.200 -3.637 0.478
C 0.380 -3.440 -1.892
B -1.046 -3.126 -2.522
O -1.837 -2.109 -2.083
O -1.478 -3.902 -3.553
C -0.505 1.398 1.508
C -0.368 2.779 1.640
H 0.096 5.208 2.871
H 0.360 6.563 1.752
H -1.018 5.467 1.507
H 2.300 3.222 -0.382
H 2.072 0.782 -0.585
H -0.467 -1.260 1.354
H 1.187 -1.097 -1.228
H -1.269 -3.384 0.453
H 0.186 -3.394 1.466
H -0.094 -4.707 0.316
H 1.152 -2.993 -2.526
H 0.579 -4.512 -1.897
H -1.438 -1.589 -1.377
H -2.327 -3.604 -3.890
H -1.298 0.899 2.049
H -1.049 3.318 2.280

**N[C@H]1C=C1F**

9
N[C@H]1C=C1F
N -0.985 0.406 -0.969
C -0.371 0.217 0.320
C 0.352 -1.104 0.615
C 1.061 -0.028 0.518
F 2.273 0.493 0.501
H -0.355 0.130 -1.712
H -1.235 1.374 -1.115
H -0.967 0.675 1.105
H 0.227 -2.162 0.736